# Geometry, calculated (isolated molecules, Å, at the energy minimum)

## O=C(O)[C@@H]1C[C@H]1CS(=O)(=O)c1cnon1, C7H8N2O5S

Rotational constants (GHz): 0.717, 0.522, 0.371

23
O=C(O)[C@@H]1C[C@H]1CS(=O)(=O)c1cnon1 C7H8N2O5S
O 0.4229 1.9869 2.3251
C 0.6483 1.8296 1.1526
O 1.8693 1.9856 0.6076
C -0.3487 1.4180 0.1426
C -1.7945 1.7361 0.4158
C -1.3176 0.3331 0.5735
C -1.7215 -0.7067 -0.4277
S -0.6538 -2.1244 -0.4210
O -0.4786 -2.5733 0.9261
O -1.0811 -3.0163 -1.4478
C 0.9203 -1.4564 -0.8764
C 2.1509 -1.5857 -0.1855
N 3.0670 -0.9606 -0.8663
O 2.4273 -0.4390 -1.9603
N 1.1037 -0.7545 -1.9576
H 2.4625 2.2365 1.3276
H -0.0102 1.4087 -0.8817
H -2.0002 2.2858 1.3210
H -2.4027 1.9758 -0.4432
H -1.1951 -0.0152 1.5893
H -1.7351 -0.3300 -1.4506
H -2.6981 -1.1401 -0.2003
H 2.3651 -2.0939 0.7372

## N#C[C@@]12CCCC[C@@H](CCO)[C@@H]1[C@H]1C[C@H]1NCC[C@H]2CO, C17H28N2O2

Rotational constants (GHz): 0.382, 0.298, 0.228

49
N#C[C@@]12CCCC[C@@H](CCO)[C@@H]1[C@H]1C[C@H]1NCC[C@H]2CO C17H28N2O2
N -0.5365 -3.1746 -0.2674
C -0.2861 -2.1432 0.1952
C -0.0114 -0.8342 0.8132
C 1.1352 -0.9821 1.8432
C 2.4228 -1.6590 1.3972
C 3.1401 -1.0032 0.2260
C 2.4091 -1.2039 -1.0966
C 1.3127 -0.1891 -1.4261
C 0.5875 -0.6687 -2.6923
C -0.2319 0.3883 -3.4008
O 0.6515 1.4279 -3.8233
C 0.2935 0.2015 -0.3154
C 0.5731 1.5604 0.2926
C 0.6106 2.7873 -0.5793
C -0.5354 2.5840 0.3638
N -1.7884 2.2440 -0.2444
C -2.7214 1.5542 0.6391
C -2.4976 0.0485 0.7433
C -1.3061 -0.4245 1.5980
C -1.8118 -1.5597 2.4873
O -2.6892 -0.9687 3.4409
H 0.7575 -1.5354 2.7006
H 1.3603 0.0174 2.2150
H 3.0861 -1.6818 2.2648
H 2.2151 -2.7016 1.1404
H 4.1349 -1.4457 0.1480
H 3.2913 0.0635 0.4198
H 3.1278 -1.1502 -1.9172
H 2.0016 -2.2184 -1.1233
H 1.8210 0.7411 -1.6867
H -0.0643 -1.5107 -2.4458
H 1.3312 -1.0406 -3.4013
H -1.0052 0.7994 -2.7445
H -0.7266 -0.0607 -4.2658
H 0.1514 2.0457 -4.3579
H -0.6516 0.3300 -0.8395
H 1.2675 1.5952 1.1199
H 1.3437 3.5456 -0.3492
H 0.3994 2.6482 -1.6302
H -0.5742 3.1943 1.2641
H -2.2168 3.0826 -0.6101
H -3.7213 1.7128 0.2336
H -2.7137 1.9772 1.6538
H -3.3967 -0.3474 1.2172
H -2.4558 -0.3900 -0.2570
H -1.0065 0.3864 2.2681
H -2.3426 -2.2903 1.8704
H -1.0032 -2.0804 2.9997
H -3.1304 -1.6714 3.9194